Tautomeric equilibria, calculated (gas phase, 298.15 K, ±0.02 eV):

| tautomer A | tautomer B | ΔH (A to B) (eV) | ΔG (A to B) (eV) | B at equilibrium (%) |
| --- | --- | --- | --- | --- |
| COC(S)=CC(C)(C)C | COC(=S)CC(C)(C)C | -0.720 | -0.682 | >99 |
| C=C(O)OC(Cl)CC=C(N)O | CC(=O)OC(Cl)CCC(N)=O | -2.049 | -2.112 | >99 |
| C=C(O)OC(Cl)CCC(=N)O | CC(=O)OC(Cl)CCC(N)=O | -1.713 | -1.761 | >99 |
| CC(=O)OC(Cl)CCC(=N)O | CC(=O)OC(Cl)CCC(N)=O | -0.577 | -0.621 | >99 |
| CC(=O)OC(Cl)CC=C(N)O | CC(=O)OC(Cl)CCC(N)=O | -0.964 | -1.003 | >99 |
| N=C1C=CC(=C(C[SiH3])NO)C=C1 | Nc1ccc(C(C[SiH3])N=O)cc1 | -0.512 | -0.525 | >99 |
| Nc1ccc(C(C[SiH3])=NO)cc1 | Nc1ccc(C(C[SiH3])N=O)cc1 | 0.868 | 0.841 | <1 |